**Computed bond dissociation enthalpies (isolated molecules, 298.15 K, ±0.02 eV)**

**Cc1ccc(C(=O)N=[N+]=[N-])cc1**

bond	radicals formed	bond dissociation enthalpy (eV)
C-N	Cc1ccc([C]=O)cc1 + [N]=[N+]=[N-]	3.426
C-H	[CH2]c1ccc(C(=O)N=[N+]=[N-])cc1 + [H]	3.858
C-C	[CH3] + [N-]=[N+]=NC(=O)c1cc[c]cc1	4.508
C-C	Cc1cc[c]cc1 + [N-]=[N+]=N[C]=O	4.571
C-H	Cc1[c]cc(C(=O)N=[N+]=[N-])cc1 + [H]	4.900
C-H	Cc1c[c]c(C(=O)N=[N+]=[N-])cc1 + [H]	4.919

**Cc1ccc(C(C)(C)C)cc1**

bond	radicals formed	bond dissociation enthalpy (eV)
C-C	C[C](C)c1ccc(C)cc1 + [CH3]	3.285
C-H	[CH2]c1ccc(C(C)(C)C)cc1 + [H]	3.872
C-C	Cc1cc[c]cc1 + C[C](C)C	4.265
C-H	[CH2]C(C)(C)c1ccc(C)cc1 + [H]	4.424
C-C	[CH3] + CC(C)(C)c1cc[c]cc1	4.483
C-H	Cc1c[c]c(C(C)(C)C)cc1 + [H]	4.819
C-H	Cc1[c]cc(C(C)(C)C)cc1 + [H]	4.864